# Computed isomers (isolated molecules, 298.15 K)

## C16H22N2O2 (±0.9 kcal/mol)

isomer: enthalpy above the lowest of these (kcal/mol)
CC[C@@]1(C(=O)Nc2ccccc2)CCCCN1C(C)=O: 0.0
COC(=O)C1(C[C@@H]2CCc3ncncc3C2)CCCC1: 10.6
O=C(N[C@@H]1CCO[C@@H]2CCCCC[C@@H]12)c1ccncc1: 18.6
COC(=O)[C@@H]1CC[C@H]2CCCc3cnncc3[C@@H]2CC1: 38.9
CNc1cccc(N(C)C/C=C/[C@@H]2CO[C@@H]3CO[C@H]23)c1: 82.1
C=C[C@@H]1Cc2cc(CN3CCCO3)ccc2[C@@H](CO)N1: 82.2

## C10H14BrN3O2S (±0.3 kcal/mol)

CC(C)(C)[C@@H](O/C=C/C=N\O)c1nc(Br)ns1: 0.0
CC(C)(C)[C@@H](O/C=C/C=N/O)c1nc(Br)ns1: 0.2
CC(C)(C)[C@@H](O/C=C\C=N\O)c1nc(Br)ns1: 0.7
CC(C)(C)[C@@H](O/C=C\C=N/O)c1nc(Br)ns1: 0.9